Enthalpies of isomers of C12H11N3O2S, computed (isolated molecules, 298.15 K, ±3 kJ/mol)

isomer                               enthalpy above the lowest of these (kJ/mol)
O=S(=O)(Nc1ccccc1)[C@@H]1Cc2cnncc21  349
O=C(Nc1cccnc1)[C@@H]1Cc2noc(S)c2C1   243
CC(=O)Nc1cccc(NC(=O)c2nccs2)c1       0